Torsional energies of O=c1cc(-c2ccncc2)oc2ccccc12, calculated (isolated molecules, the rest relaxed at each angle, atoms numbered as in the SMILES, hydrogens last, machine-learned potential, ±0.4 kJ/mol):

C3-C4-C5-C6 angle (degrees),relative energy (kJ/mol)
0,0
15,0
30,0
45,3
60,8
75,13
90,15
105,13
120,8
135,3
150,0
165,0
180,0
195,0
210,0
225,3
240,8
255,13
270,15
285,13
300,8
315,3
330,0
345,0